Calculated geometry and vibrations (gas phase, Å, at the energy minimum)

O=C(O)/C(=C/c1ccc(Cl)cc1)C1CC1, C12H11ClO2:

26
C12H11ClO2
C -0.637 -1.175 -2.792
O -0.053 -2.005 -3.443
C -0.784 0.389 -0.921
H 1.703 0.795 0.186
H -1.656 0.772 -1.436
H 0.087 -1.554 1.144
C -1.434 1.747 1.026
H 1.512 -3.590 -0.722
O -1.780 -0.601 -3.232
Cl 0.522 3.442 4.054
H -1.945 -0.992 -4.098
C 0.942 -1.853 0.558
C -0.420 1.112 0.301
H 1.929 -1.247 -1.328
C 0.959 -1.447 -0.889
H -0.278 -3.267 -0.636
C -0.173 -0.680 -1.468
C 0.898 1.244 0.748
C -1.157 2.455 2.187
H -2.457 1.677 0.679
C 0.160 2.553 2.616
C 0.724 -2.884 -0.511
H 2.212 2.070 2.238
H 1.880 -1.855 1.093
H -1.945 2.932 2.750
C 1.192 1.962 1.898

Frequencies (harmonic, cm-1): 35, 49, 54, 84, 104, 151, 163, 214, 233, 262, 338, 365, 389, 417, 441, 482, 504, 540, 607, 639, 656, 700, 726, 754, 768, 808, 830, 840, 846, 862, 916, 938, 950, 973, 985, 1035, 1055, 1066, 1087, 1120, 1124, 1126, 1135, 1196, 1200, 1202, 1228, 1243, 1307, 1328, 1355, 1379, 1431, 1453, 1472, 1516, 1530, 1609, 1642, 1677, 1787, 3145, 3149, 3153, 3178, 3182, 3205, 3214, 3221, 3232, 3246, 3781
Zero-point energy: 5.494 eV
Entropy at 298.15 K (vibrations below 60 cm^-1 counted as 60): 492.7 J/(mol K)
Rotational constants (GHz): 1.326, 0.239, 0.213

O=C(O)/C(=C\c1ccc(Cl)cc1)C1CC1, C12H11ClO2:

26
C12H11ClO2
O -0.938 2.114 2.026
C -1.794 0.153 -1.107
C -0.543 -0.467 -1.058
H 2.371 -0.234 2.596
C -0.585 1.041 1.606
C 2.659 0.778 2.356
Cl -4.011 -2.433 -3.182
C -1.443 -2.308 -2.357
C -2.864 -0.447 -1.757
C -2.681 -1.679 -2.370
H 3.316 0.163 0.332
H -1.318 -3.260 -2.850
H 1.558 0.055 -0.916
H 0.587 -2.175 -1.701
C 1.836 1.497 1.315
H -3.828 0.037 -1.800
H 1.711 2.558 1.481
C 0.626 0.836 0.760
H 3.984 1.768 0.863
C 3.214 1.021 0.978
C 0.613 0.151 -0.393
O -1.224 -0.105 1.907
C -0.381 -1.692 -1.711
H -1.931 1.125 -0.653
H -1.980 0.145 2.454
H 3.049 1.357 3.178

Frequencies (harmonic, cm-1): 33, 39, 49, 55, 91, 142, 152, 181, 234, 271, 323, 373, 382, 412, 421, 483, 524, 539, 616, 643, 647, 692, 727, 751, 795, 808, 828, 844, 849, 854, 888, 926, 954, 969, 986, 1035, 1052, 1063, 1086, 1119, 1123, 1132, 1141, 1200, 1201, 1204, 1231, 1254, 1298, 1320, 1339, 1389, 1431, 1436, 1473, 1516, 1530, 1612, 1644, 1694, 1796, 3148, 3153, 3156, 3169, 3181, 3184, 3212, 3213, 3236, 3248, 3758
Zero-point energy: 5.484 eV
Entropy at 298.15 K (vibrations below 60 cm^-1 counted as 60): 498.9 J/(mol K)
Rotational constants (GHz): 1.324, 0.244, 0.218

C(=C/[C@H]1CN[C@H]2OCCC[C@@H]12)/c1cc[nH]n1, C12H17N3O:

33
C12H17N3O
C -1.184 3.837 -0.042
C 0.347 2.132 -0.630
C 2.392 -4.566 -0.641
H -0.624 -3.135 1.618
H 3.070 -5.371 -0.859
H -2.109 1.341 0.633
H -1.313 -0.903 1.575
H -0.343 -0.602 -2.032
H 1.086 -0.363 -0.215
H 0.848 1.458 1.360
H 1.414 2.074 -0.864
H -0.659 3.640 2.020
C -1.289 1.722 1.248
C -1.407 3.239 1.332
H -1.776 -0.097 -1.136
H -0.084 1.598 -2.565
H 1.301 -5.020 1.212
H 2.793 -3.302 -2.293
C 0.049 1.313 0.631
N -0.484 1.498 -1.646
C 0.059 -0.104 0.045
H -1.939 3.468 -0.742
O 0.113 3.516 -0.524
C 0.902 -3.110 0.113
C 1.499 -4.366 0.382
H -2.391 3.526 1.705
C -0.506 -1.181 0.908
C -0.128 -2.468 0.923
H -1.395 1.273 2.237
C -0.709 0.093 -1.278
H -1.224 4.924 -0.020
N 2.296 -3.481 -1.441
N 1.396 -2.582 -1.013

Frequencies (harmonic, cm-1): 26, 44, 66, 110, 138, 150, 190, 221, 243, 295, 326, 392, 410, 459, 496, 513, 526, 556, 590, 652, 657, 662, 702, 755, 777, 799, 816, 819, 868, 886, 898, 917, 927, 944, 978, 991, 993, 1008, 1044, 1064, 1069, 1077, 1086, 1106, 1123, 1137, 1160, 1166, 1206, 1215, 1234, 1240, 1269, 1271, 1287, 1300, 1312, 1334, 1338, 1358, 1378, 1390, 1394, 1400, 1410, 1421, 1428, 1449, 1484, 1492, 1494, 1506, 1511, 1534, 1569, 1699, 3016, 3019, 3026, 3030, 3034, 3060, 3068, 3080, 3088, 3095, 3111, 3151, 3172, 3262, 3280, 3583, 3687
Zero-point energy: 7.781 eV
Entropy at 298.15 K (vibrations below 60 cm^-1 counted as 60): 484.2 J/(mol K)
Rotational constants (GHz): 1.542, 0.251, 0.230

CCC/N=C/CO, C5H11NO:

18
C5H11NO
H -0.698 -1.268 1.849
C -1.015 0.825 1.488
H -0.449 -1.322 -1.458
C -0.770 -0.594 0.995
H 2.485 -0.510 -0.056
H 1.672 -0.467 -2.583
H -1.609 -0.925 0.369
H -1.897 0.815 2.131
H -0.330 1.859 -0.286
C 0.472 -1.044 -0.936
C 1.756 -1.114 -1.703
H -0.169 1.128 2.106
H -1.403 2.817 0.729
N 0.487 -0.671 0.273
H -2.061 1.526 -0.273
C -1.213 1.814 0.350
H 1.888 -2.136 -2.072
O 2.854 -0.733 -0.922

Frequencies (harmonic, cm-1): 57, 80, 132, 211, 228, 261, 331, 416, 457, 484, 693, 788, 845, 902, 909, 944, 1013, 1068, 1104, 1128, 1148, 1175, 1261, 1267, 1306, 1331, 1360, 1379, 1399, 1420, 1474, 1488, 1499, 1506, 1509, 1515, 1734, 2979, 3004, 3031, 3036, 3039, 3046, 3080, 3088, 3112, 3123, 3698
Zero-point energy: 4.343 eV
Entropy at 298.15 K (vibrations below 60 cm^-1 counted as 60): 376.9 J/(mol K)
Rotational constants (GHz): 5.310, 1.249, 1.196

CCC/N=C\CO, C5H11NO:

18
C5H11NO
C -1.752 0.753 -0.617
H 2.972 -1.940 1.487
H -2.720 0.783 -0.114
H -1.754 1.537 -1.375
N 0.605 1.270 -0.279
H -0.905 2.018 0.896
C -0.666 1.076 0.401
H -2.322 -0.806 -2.012
C 1.617 -0.640 0.975
C 1.578 0.504 -0.008
O 2.923 -1.187 0.898
C -1.548 -0.605 -1.273
H 2.516 0.662 -0.536
H 1.400 -0.279 1.985
H -0.640 0.295 1.169
H 0.860 -1.384 0.710
H -1.583 -1.404 -0.530
H -0.583 -0.651 -1.776

Frequencies (harmonic, cm-1): 31, 87, 119, 205, 232, 253, 317, 358, 381, 520, 634, 772, 810, 895, 924, 950, 1032, 1065, 1083, 1096, 1125, 1174, 1245, 1263, 1274, 1304, 1368, 1381, 1391, 1416, 1444, 1488, 1502, 1507, 1513, 1517, 1724, 2999, 3009, 3033, 3044, 3045, 3075, 3087, 3110, 3118, 3121, 3868
Zero-point energy: 4.334 eV
Entropy at 298.15 K (vibrations below 60 cm^-1 counted as 60): 380.0 J/(mol K)
Rotational constants (GHz): 5.054, 1.313, 1.178

CCO[C@H]1C[C@H](Cl)CC[C@@H]([N+](=O)[O-])[C@@H]1OC, C10H18ClNO4:

34
C10H18ClNO4
H 0.329 1.047 2.975
H 3.448 -0.608 0.462
H 3.375 -2.298 1.014
H -1.265 -2.196 0.166
H -2.863 0.217 -2.285
H -0.074 3.488 1.172
C 0.894 -0.549 -0.203
H 0.237 -0.884 1.774
C -2.473 -0.464 -0.308
H 1.485 0.370 -0.163
Cl -4.073 -1.283 -0.196
O 2.384 0.352 -2.293
C 2.807 -1.380 0.896
C -0.729 0.229 -2.047
H -1.994 -1.385 1.540
H 0.112 -1.747 -1.795
H -0.618 1.195 -1.553
H 2.462 -1.047 1.879
H -1.109 3.042 2.533
H -2.144 -1.380 -2.212
C 0.347 1.557 2.006
O -0.548 0.902 1.121
C -1.496 -1.215 0.587
N 1.560 -0.508 -2.561
H 1.371 1.506 1.622
C -0.204 -0.450 0.869
H -0.643 0.393 -3.121
O 1.727 -1.670 0.031
C -0.095 2.993 2.140
O 1.566 -1.195 -3.569
C -2.104 -0.378 -1.778
H 0.567 3.529 2.818
C 0.395 -0.712 -1.620
H -2.633 0.530 0.099

Frequencies (harmonic, cm-1): 29, 39, 62, 66, 87, 97, 107, 152, 176, 182, 221, 233, 241, 261, 264, 274, 306, 328, 384, 403, 430, 468, 493, 554, 571, 636, 715, 749, 810, 825, 834, 862, 908, 926, 936, 970, 990, 999, 1055, 1062, 1109, 1121, 1143, 1150, 1152, 1161, 1174, 1189, 1191, 1205, 1241, 1248, 1268, 1296, 1306, 1313, 1329, 1335, 1350, 1376, 1381, 1392, 1397, 1407, 1413, 1415, 1442, 1443, 1482, 1488, 1491, 1493, 1501, 1504, 1509, 1515, 1534, 1613, 2993, 3003, 3009, 3029, 3043, 3051, 3052, 3054, 3057, 3068, 3098, 3104, 3106, 3118, 3132, 3133, 3136, 3149
Zero-point energy: 7.818 eV
Entropy at 298.15 K (vibrations below 60 cm^-1 counted as 60): 556.6 J/(mol K)
Rotational constants (GHz): 0.504, 0.359, 0.268